Bonds broken and formed, computed (gas phase, 298.15 K, bond dissociation enthalpies in kcal/mol, machine-learned potential, ±0.5 kcal/mol):

CC(CO)C1CO1 + methane, C -> CCC(CO)C1CO1 + hydrogen, [H][H]; broken C-H in CC(CO)C1CO1 102.0, C-H in methane, C 104.7; formed C-C in CCC(CO)C1CO1 89.7, H-H in hydrogen, [H][H] 104.1; ΔH 206.7 - 193.8 = 12.9 kcal/mol

CC(CO)CC(=O)O + hydrogen sulfide, S -> CC(S)CO + acetic acid, CC(=O)O; broken C-C in CC(CO)CC(=O)O 86.3, S-H in hydrogen sulfide, S 90.9; formed C-S in CC(S)CO 76.2, C-H in acetic acid, CC(=O)O 98.6; ΔH 177.2 - 174.8 = 2.4 kcal/mol

CC(CO)CC=O + hydrogen fluoride, F -> CC(F)CC=O + methanol, CO; broken C-C in CC(CO)CC=O 86.3, F-H in hydrogen fluoride, F 136.3; formed C-F in CC(F)CC=O 114.3, C-H in methanol, CO 96.0; ΔH 222.6 - 210.3 = 12.3 kcal/mol

CC(CO)CCC(=O)O + methane, C -> CCC(C)CO + acetic acid, CC(=O)O; broken C-C in CC(CO)CCC(=O)O 87.5, C-H in methane, C 104.7; formed C-C in CCC(C)CO 88.8, C-H in acetic acid, CC(=O)O 98.6; ΔH 192.2 - 187.4 = 4.8 kcal/mol

CC(CO)N(C)C + chlorine, ClCl -> hydrogen chloride, Cl + CN(C)C(CO)CCl; broken H-C in CC(CO)N(C)C 102.1, Cl-Cl in chlorine, ClCl 57.8; formed H-Cl in hydrogen chloride, Cl 103.0, C-Cl in CN(C)C(CO)CCl 84.0; ΔH 159.9 - 187.0 = -27.1 kcal/mol